Reaction energies, computed (gas phase, 298.15 K, ±0.03 eV):

reaction: type, heat of reaction (eV)
- CN(C)Cc1cc(C=O)c(NC(=O)CO)c(Cl)n1 + C ⇌ C=O + Cc1cc(CN(C)C)nc(Cl)c1NC(=O)CO: exchange of groups with methane, 0.308
- CN(C)Cc1cc(C=O)c(NC(=O)CO)c(Cl)n1 ⇌ CN(C)Cc1cc(C=O)c(NC(=O)C=O)c(Cl)n1 + [H][H]: loss of hydrogen from the alcohol, 0.925
- CN(C)Cc1cc(C=O)c(NC(=O)CO)c(Cl)n1 + OO ⇌ CN(C)Cc1cc(C(=O)O)c(NC(=O)CO)c(Cl)n1 + O: oxidation of the C(=O)-H group with hydrogen peroxide, -3.759
- CN(C)Cc1cc(C=O)c(NC(=O)CO)c(Cl)n1 + ClCl ⇌ CN(C)Cc1nc(Cl)c(NC(=O)CO)c(C=O)c1Cl + Cl: chlorination of the aromatic ring, -1.090
- CC(=O)NCC(C)(C)C1CC1 + [H][H] ⇌ CCCC(C)(C)CNC(C)=O: opening of the three-membered ring with hydrogen, -1.546
- CC(=O)NCC(C)(C)C1CC1 + ClCl ⇌ CC(=O)NC(Cl)C(C)(C)C1CC1 + Cl: chlorination of a saturated carbon, -1.356
- CC(=O)NCC(C)(C)C1CC1 + C ⇌ CC + CC(=O)NCC(C)C1CC1: exchange of groups with methane, 0.181
- CC(=O)NCC(C)(C)C1CC1 + O ⇌ CC(=O)O + CC(C)(CN)C1CC1: hydrolysis of the C(=O)-N bond, 0.293
- CCOc1conn1 + ClCl ⇌ CCOc1nnoc1Cl + Cl: chlorination of the aromatic ring, -1.036
- CCOc1conn1 + C ⇌ CC + COc1conn1: exchange of groups with methane, 0.261
- CCOc1conn1 + ClCl ⇌ ClCCOc1conn1 + Cl: chlorination of a saturated carbon, -1.137
- CCOc1conn1 + ClCl ⇌ CC(Cl)Oc1conn1 + Cl: chlorination of a saturated carbon, -1.378
- CSc1cc(N)nc(OC(C)=O)n1 + C ⇌ CC + CSc1cc(N)nc(OC=O)n1: exchange of groups with methane, 0.434
- CSc1cc(N)nc(OC(C)=O)n1 + ClCl ⇌ CSc1cc(N)nc(OC(=O)CCl)n1 + Cl: chlorination of a saturated carbon, -0.990
- CSc1cc(N)nc(OC(C)=O)n1 + ClCl ⇌ CSc1nc(OC(C)=O)nc(N)c1Cl + Cl: chlorination of the aromatic ring, -1.249
- CSc1cc(N)nc(OC(C)=O)n1 + OO ⇌ CC(=O)Oc1nc(N)cc(S(C)=O)n1 + O: oxidation of the sulfur atom with hydrogen peroxide, -2.101
- CC(C)(C)c1ccc2cccc(F)c2c1 + O[N+](=O)[O-] ⇌ CC(C)(C)c1cc2c(F)cccc2cc1[N+](=O)[O-] + O: nitration of the aromatic ring with nitric acid, -0.987
- CC(C)(C)c1ccc2cccc(F)c2c1 + O[N+](=O)[O-] ⇌ CC(C)(C)c1cc([N+](=O)[O-])c2cccc(F)c2c1 + O: nitration of the aromatic ring with nitric acid, -1.173
- CC(C)(C)c1ccc2cccc(F)c2c1 + ClCl ⇌ CC(C)(C)c1ccc2c(Cl)ccc(F)c2c1 + Cl: chlorination of the aromatic ring, -1.250
- CC(C)(C)c1ccc2cccc(F)c2c1 + ClCl ⇌ CC(C)(C)c1ccc2ccc(Cl)c(F)c2c1 + Cl: chlorination of the aromatic ring, -1.168